Reaction enthalpies from bond strengths, computed (gas phase, 298.15 K, bond dissociation enthalpies in kJ/mol, ±2 kJ/mol)

Cc1nccc(C(F)(F)F)n1 + [H][H] → C + FC(F)(F)c1ccncn1: ΔH -26.7 kJ/mol
  broken: C-C in Cc1nccc(C(F)(F)F)n1 435.5, H-H in [H][H] 435.4
  formed: C-H in C 438.0, C-H in FC(F)(F)c1ccncn1 459.6

Cc1nccc(S)n1 + [H][H] → Sc1ccncn1 + C: ΔH -27.8 kJ/mol
  broken: C-C in Cc1nccc(S)n1 430.4, H-H in [H][H] 435.4
  formed: C-H in Sc1ccncn1 455.6, C-H in C 438.0

ClCc1ncccn1 + Br → ClCc1nccc(Br)n1 + [H][H]: ΔH 55.6 kJ/mol
  broken: C-H in ClCc1ncccn1 447.3, Br-H in Br 364.7
  formed: C-Br in ClCc1nccc(Br)n1 321.0, H-H in [H][H] 435.4